**Bonds broken and formed (calculated, isolated molecules, 298.15 K, bond dissociation enthalpies in kJ/mol, ±2 kJ/mol)**

NCC(=O)C[N+](=O)[O-] + bromine (BrBr) → NCBr + O=C(Br)C[N+](=O)[O-]
Broken: C-C in NCC(=O)C[N+](=O)[O-] 330, Br-Br in bromine (BrBr) 192
Formed: C-Br in NCBr 285, C-Br in O=C(Br)C[N+](=O)[O-] 282
ΔH = 522 - 567 = -45 kJ/mol

NCCC(=O)CC=O + bromine (BrBr) → O=CCC(=O)Br + NCCBr
Broken: C-C in NCCC(=O)CC=O 362, Br-Br in bromine (BrBr) 192
Formed: C-Br in O=CCC(=O)Br 285, C-Br in NCCBr 302
ΔH = 554 - 587 = -33 kJ/mol